**Tautomers (computed, gas phase, 298.15 K, ±0.6 kcal/mol)**

{"tautomer_a": "COC(=O)C1CC(=O)N([N+](=O)[O-])C1", "tautomer_b": "COC(=O)C1C=C(O)N([N+](=O)[O-])C1", "delta_h_a_to_b_kcal_per_mol": 13.7, "delta_g_a_to_b_kcal_per_mol": 14.4, "b_at_equilibrium": "<1"}
{"tautomer_a": "COC(=O)C1CC(=O)N([N+](=O)[O-])C1", "tautomer_b": "COC(O)=C1CC(=O)N([N+](=O)[O-])C1", "delta_h_a_to_b_kcal_per_mol": 26.6, "delta_g_a_to_b_kcal_per_mol": 25.7, "b_at_equilibrium": "<1"}
{"tautomer_a": "COC(=O)C1CC(=O)N([N+](=O)[O-])C1", "tautomer_b": "COC(O)=C1C=C(O)N([N+](=O)[O-])C1", "delta_h_a_to_b_kcal_per_mol": 36.6, "delta_g_a_to_b_kcal_per_mol": 36.6, "b_at_equilibrium": "<1"}